**Bond dissociation enthalpy by substituent (computed, isolated molecules, 298.15 K, machine-learned potential, ±0.5 kcal/mol)**

substituent	molecule	product	bond dissociation enthalpy (kcal/mol)
acetamido	CC(=O)NCC(C)C(N)=O	[CH2]NC(C)=O + C[CH]C(N)=O	79.3
H	CC(C)C(N)=O	[CH3] + C[CH]C(N)=O	82.7
bromo	CC(CBr)C(N)=O	C[CH]C(N)=O + [CH2]Br	83.2
benzyl	CC(CCc1ccccc1)C(N)=O	C[CH]C(N)=O + [CH2]Cc1ccccc1	84.4
aminomethyl	CC(CCN)C(N)=O	C[CH]C(N)=O + [CH2]CN	85.2

substituent	molecule	product	bond dissociation enthalpy (kcal/mol)
methoxycarbonyl	COC(=O)CC(=O)c1cccc([N+](=O)[O-])c1	COC(=O)CC(=O)c1[c]c([N+](=O)[O-])ccc1 + [H]	114.4
isopropyl	CC(C)CC(=O)c1cccc([N+](=O)[O-])c1	CC(C)CC(=O)c1[c]c([N+](=O)[O-])ccc1 + [H]	114.5
cyclopropyl	O=C(CC1CC1)c1cccc([N+](=O)[O-])c1	O=C(CC1CC1)c1[c]c([N+](=O)[O-])ccc1 + [H]	114.6
cyano	N#CCC(=O)c1cccc([N+](=O)[O-])c1	N#CCC(=O)c1[c]c([N+](=O)[O-])ccc1 + [H]	114.7
chloro	O=C(CCl)c1cccc([N+](=O)[O-])c1	O=C(CCl)c1[c]c([N+](=O)[O-])ccc1 + [H]	114.9

substituent	molecule	product	bond dissociation enthalpy (kcal/mol)
acetoxy	CC(=O)Oc1ccc(C#N)[nH]1	CC(=O)OC1=CC=C(C#N)[N]1 + [H]	90.1
vinyl	C=Cc1ccc(C#N)[nH]1	C=CC1=CC=C(C#N)[N]1 + [H]	90.2
4-pyridyl	N#Cc1ccc(-c2ccncc2)[nH]1	N#CC1=CC=C(c2ccncc2)[N]1 + [H]	91.1
acetyl	CC(=O)c1ccc(C#N)[nH]1	CC(=O)C1=CC=C(C#N)[N]1 + [H]	98.7
formyl	N#Cc1ccc(C=O)[nH]1	N#CC1=CC=C(C=O)[N]1 + [H]	99.3